## Calculated conformers (isolated molecules, atoms numbered as in the SMILES, hydrogens last, from a machine-learned potential, ±0.1 kcal/mol)

### CO[C@@H]1C(=O)NC(=O)[C@H]1c1cccs1

conformer  shape                                  relative energy (kcal/mol)
1          C1-O2-C3-C4 -76°; C7-C9-C10-C11 -122°  0.00
2          C1-O2-C3-C4 -167°; C7-C9-C10-C11 -4°   1.07
3          C1-O2-C3-C4 55°; C7-C9-C10-C11 -6°     1.18

### COC[C@@H]1C(=O)NC(=O)[C@@H]1B(O)O

conformer  shape                                                                                                                                 relative energy (kcal/mol)
1          C1-O2-C3-C4 173°; O2-C3-C4-C5 69°; C8-C10-B11-O12 -166°; C10-B11-O12-H22 -175°; C10-B11-O13-H23 -3°; hydrogen bond O13-H···O9 1.94 Å  0.00
2          C1-O2-C3-C4 77°; O2-C3-C4-C5 -179°; C8-C10-B11-O12 4°; C10-B11-O12-H22 178°; C10-B11-O13-H23 10°; hydrogen bond O13-H···O2 1.84 Å     6.17
3          C1-O2-C3-C4 -86°; O2-C3-C4-C5 79°; C8-C10-B11-O12 140°; C10-B11-O12-H22 7°; C10-B11-O13-H23 175°                                      8.26

### COC[C@@H]1C(=O)NC(=O)[C@H]1B(O)O

conformer  shape                                                                                                                               relative energy (kcal/mol)
1          C1-O2-C3-C4 -175°; O2-C3-C4-C5 64°; C8-C10-B11-O12 -30°; C10-B11-O12-H22 5°; C10-B11-O13-H23 178°; hydrogen bond O12-H···O9 2.01 Å  0.00
2          C1-O2-C3-C4 -175°; O2-C3-C4-C5 65°; C8-C10-B11-O12 154°; C10-B11-O12-H22 -1°; C10-B11-O13-H23 4°; hydrogen bond O13-H···O9 1.99 Å   4.22
3          C1-O2-C3-C4 -176°; O2-C3-C4-C5 63°; C8-C10-B11-O12 73°; C10-B11-O12-H22 -178°; C10-B11-O13-H23 177°                                 8.14

### COC[C@@H]1C(=O)NC(=O)[C@@H]1C(=O)O

conformer  shape                                                                                                          relative energy (kcal/mol)
1          C1-O2-C3-C4 168°; O2-C3-C4-C5 67°; C8-C10-C11-O12 -161°; C10-C11-O13-H22 -6°; hydrogen bond O13-H···O9 1.79 Å  0.00
2          C1-O2-C3-C4 -173°; O2-C3-C4-C5 174°; C8-C10-C11-O12 -65°; C10-C11-O13-H22 -177°                                3.26

### COC[C@@H]1C(=O)NC(=O)[C@@H]1C(C)(C)C

conformer  shape                                                     relative energy (kcal/mol)
1          C1-O2-C3-C4 -180°; O2-C3-C4-C5 56°; C8-C10-C11-C12 -55°   0.00
2          C1-O2-C3-C4 179°; O2-C3-C4-C5 -165°; C8-C10-C11-C12 176°  1.41
3          C1-O2-C3-C4 -171°; O2-C3-C4-C5 60°; C8-C10-C11-C12 -51°   2.17
4          C1-O2-C3-C4 82°; O2-C3-C4-C5 -167°; C8-C10-C11-C12 176°   3.15
5          C1-O2-C3-C4 180°; O2-C3-C4-C5 -61°; C8-C10-C11-C12 -175°  3.50

### COC[C@@H]1C(=O)NC(=O)[C@H]1C(C)(C)C

conformer  shape                                                      relative energy (kcal/mol)
1          C1-O2-C3-C4 -174°; O2-C3-C4-C5 64°; C8-C10-C11-C12 -68°    0.00
2          C1-O2-C3-C4 -179°; O2-C3-C4-C5 -178°; C8-C10-C11-C12 176°  0.92
3          C1-O2-C3-C4 83°; O2-C3-C4-C5 -179°; C8-C10-C11-C12 -66°    1.81